## Conformers (computed, isolated molecules, atoms numbered as in the SMILES, hydrogens last, machine-learned potential, ±0.1 kcal/mol)

### CS(=O)(=O)[C@H]1CCC(=O)[C@@H](O)C1

| conformer | shape | energy above the lowest (kcal/mol) |
| --- | --- | --- |
| 1 | C1-S2-C5-C6 177°; C8-C10-O11-H22 -3°; hydrogen bond O11-H···O9 2.03 Å | 0.00 |
| 2 | C1-S2-C5-C6 -68°; C8-C10-O11-H22 -5°; hydrogen bond O11-H···O9 2.03 Å | 0.31 |
| 3 | C1-S2-C5-C6 64°; C8-C10-O11-H22 -2°; hydrogen bond O11-H···O9 2.03 Å | 0.62 |
| 4 | C1-S2-C5-C6 179°; C8-C10-O11-H22 -11°; hydrogen bond O11-H···O9 2.04 Å | 2.32 |

### CS(=O)(=O)[C@H]1CCC(=O)[C@H](S(C)(=O)=O)C1

| conformer | shape | energy above the lowest (kcal/mol) |
| --- | --- | --- |
| 1 | C1-S2-C5-C6 169°; C8-C10-S11-C12 69° | 0.00 |
| 2 | C1-S2-C5-C6 68°; C8-C10-S11-C12 67° | 1.20 |
| 3 | C1-S2-C5-C6 174°; C8-C10-S11-C12 69° | 2.00 |
| 4 | C1-S2-C5-C6 69°; C8-C10-S11-C12 70° | 2.21 |
| 5 | C1-S2-C5-C6 -62°; C8-C10-S11-C12 67° | 2.58 |

### CS(=O)(=O)[C@H]1CCC(=O)[C@@H](S(C)(=O)=O)C1

| conformer | shape | energy above the lowest (kcal/mol) |
| --- | --- | --- |
| 1 | C1-S2-C5-C6 173°; C8-C10-S11-C12 56° | 0.00 |
| 2 | C1-S2-C5-C6 178°; C8-C10-S11-C12 -56° | 0.16 |
| 3 | C1-S2-C5-C6 60°; C8-C10-S11-C12 -68° | 0.42 |
| 4 | C1-S2-C5-C6 63°; C8-C10-S11-C12 58° | 1.09 |
| 5 | C1-S2-C5-C6 64°; C8-C10-S11-C12 -58° | 1.51 |

### CS(=O)(=O)[C@H]1CCC(=O)[C@H](S)C1

| conformer | shape | energy above the lowest (kcal/mol) |
| --- | --- | --- |
| 1 | C1-S2-C5-C6 167°; C8-C10-S11-H22 -10° | 0.00 |
| 2 | C1-S2-C5-C6 69°; C8-C10-S11-H22 -7° | 0.36 |
| 3 | C1-S2-C5-C6 174°; C8-C10-S11-H22 -65° | 1.06 |
| 4 | C1-S2-C5-C6 68°; C8-C10-S11-H22 52° | 1.61 |
| 5 | C1-S2-C5-C6 -62°; C8-C10-S11-H22 177° | 1.81 |

### CS(=O)(=O)[C@H]1CCC(=O)[C@@H](S)C1

| conformer | shape | energy above the lowest (kcal/mol) |
| --- | --- | --- |
| 1 | C1-S2-C5-C6 174°; C8-C10-S11-H22 5° | 0.00 |
| 2 | C1-S2-C5-C6 -66°; C8-C10-S11-H22 2° | 0.11 |
| 3 | C1-S2-C5-C6 64°; C8-C10-S11-H22 3° | 0.38 |
| 4 | C1-S2-C5-C6 -64°; C8-C10-S11-H22 -178° | 0.90 |
| 5 | C1-S2-C5-C6 176°; C8-C10-S11-H22 -178° | 1.20 |

### CS(=O)(=O)[C@H]1CCC(=O)[C@H]([N+](=O)[O-])C1

| conformer | shape | energy above the lowest (kcal/mol) |
| --- | --- | --- |
| 1 | C1-S2-C5-C6 170°; C8-C10-N11-O12 27° | 0.00 |
| 2 | C1-S2-C5-C6 164°; C8-C10-N11-O12 87° | 0.12 |
| 3 | C1-S2-C5-C6 65°; C8-C10-N11-O12 -91° | 0.57 |
| 4 | C1-S2-C5-C6 -60°; C8-C10-N11-O12 28° | 1.77 |
| 5 | C1-S2-C5-C6 68°; C8-C10-N11-O12 -53° | 2.99 |